## Tautomeric equilibria (calculated, isolated molecules, 298.15 K, ±0.02 eV)

tautomer A: tautomer B | ΔH (A to B) (eV) | ΔG (A to B) (eV)
O=CC1CCCC(O)C1: OC=C1CCCC(O)C1 | 0.316 | 0.305
O=CC1CCCC(O[N+](=O)[O-])C1: O=[N+]([O-])OC1CCCC(=CO)C1 | 0.305 | 0.311